Calculated geometry (gas phase, Å, at the energy minimum):

27
C11H16
H -1.359 1.626 0.721
H -0.366 -3.306 0.167
C -1.160 -2.563 0.126
H 2.865 0.051 -1.412
C -0.855 -1.136 0.635
C -2.281 -1.100 1.231
H 0.583 3.026 0.836
H 3.433 2.566 -1.629
H -2.984 -0.674 0.512
C 1.979 1.712 -0.258
C -0.432 1.288 0.270
C 2.448 2.803 -1.226
C 0.864 -0.402 -1.007
H -0.114 -1.174 1.437
H 1.750 2.895 -2.057
C 0.649 2.065 0.339
H -1.227 -0.071 -1.152
H -1.564 -2.528 -0.888
C -0.452 -0.065 -0.374
H 2.509 3.767 -0.721
H -3.218 -3.135 0.886
C 1.945 0.376 -0.938
H 0.923 -1.351 -1.529
H -1.935 -3.074 2.106
C -2.292 -2.643 1.173
H 2.716 1.665 0.553
H -2.424 -0.619 2.197
SMILES: C[C@H]1C=C[C@H](C2CCC2)C=C1

17
C7H9Cl
H 1.348 0.151 1.839
Cl 1.838 -1.238 -2.308
C 0.353 0.527 2.072
H -1.541 0.795 1.131
H -0.051 -0.054 2.901
C -0.554 0.417 0.840
C -0.037 1.275 -0.271
H 0.442 1.564 2.394
H 0.075 2.331 -0.057
C 0.184 -0.617 -1.854
H -1.103 -1.694 1.166
H -0.487 -2.532 -1.011
C -0.371 -1.482 -0.777
C -0.707 -1.012 0.424
H -0.378 -0.735 -2.779
C 0.301 0.817 -1.477
H 0.689 1.487 -2.233
SMILES: C[C@H]1C=C[C@@H](Cl)C=C1

25
C9H15P
H -1.778 -0.369 -0.602
C 1.492 -0.674 0.927
H -1.293 2.703 1.801
H -0.736 1.698 3.143
H -1.505 0.950 1.739
H -0.707 -0.722 -2.917
C 0.532 1.595 1.381
C -0.290 -1.711 -2.724
C 1.188 0.306 1.780
H -2.359 -2.048 -0.512
C 0.722 0.737 -0.965
C -1.549 -1.372 -0.240
H 1.952 -1.583 1.294
H -0.987 -2.461 -3.094
C 0.418 1.716 -0.109
H 0.622 0.917 -2.028
H 1.415 0.180 2.833
H 2.092 -0.886 -1.103
H 0.072 2.668 -0.496
C 1.193 -0.614 -0.539
C -0.836 1.747 2.058
H 1.157 2.421 1.741
H 0.642 -1.822 -3.278
H -1.476 -1.352 0.847
P 0.017 -2.023 -0.938
SMILES: CP(C)[C@H]1C=C[C@@H](C)C=C1

22
C8H12OS
C -1.188 -0.317 -1.235
H -3.193 0.278 -0.645
H -2.855 -1.439 -0.410
S 2.223 0.722 1.303
C 1.595 0.353 -0.399
H 2.527 0.459 -0.963
H 0.929 2.417 -0.813
H -1.314 1.873 -1.490
C -0.157 -1.338 -0.857
H 0.934 0.566 3.254
C -2.429 -0.438 -0.343
H -1.511 -0.522 -2.263
C 0.603 1.384 -0.818
C -0.640 1.077 -1.194
H 0.430 -0.656 2.050
O 3.173 -0.366 1.638
H 1.784 -1.827 -0.206
H -0.072 1.058 1.863
C 1.090 -1.045 -0.485
C 0.710 0.383 2.206
H -0.469 -2.375 -0.890
H -2.170 -0.247 0.698
SMILES: C[S@@](=O)[C@H]1C=C[C@@H](C)C=C1

20
C7H12Si
H -1.662 1.509 -1.056
C -0.797 -0.392 -1.161
H -0.804 2.237 2.531
C 0.422 0.110 1.328
H 2.592 -2.559 -1.242
H 0.794 0.287 2.331
H 1.120 -1.863 1.318
C -0.975 0.806 -0.599
H -2.065 1.169 1.907
C 0.148 -1.418 -0.621
C -0.294 1.252 0.664
H -0.323 -2.407 -0.637
Si 1.656 -1.534 -1.751
C 0.601 -1.088 0.768
H 1.238 -1.906 -3.119
H -1.336 -0.641 -2.067
H -1.791 2.747 1.159
H 0.443 2.023 0.408
H 2.332 -0.224 -1.785
C -1.300 1.892 1.624
SMILES: C[C@H]1C=C[C@H]([SiH3])C=C1